Bond lengths and angles (calculated, isolated molecules, atoms numbered as in the SMILES, hydrogens last):

CN(C)[P@@H]CC1CCC1:

bond	length (Å)
C1-N2	1.450
N2-C3	1.453
N2-P4	1.699
P4-C5	1.854
C5-C6	1.516
C6-C7	1.547
C7-C8	1.544
C8-C9	1.544
C9-C6	1.547
C1-H10	1.091
C1-H11	1.097
C1-H12	1.089
C3-H13	1.098
C3-H14	1.091
C3-H15	1.088
P4-H16	1.416
C5-H17	1.094
C5-H18	1.093
C6-H19	1.094
C7-H20	1.088
C7-H21	1.091
C8-H22	1.087
C8-H23	1.089
C9-H24	1.088
C9-H25	1.091

angle	value (degrees)
C1-N2-C3	112.8
C1-N2-P4	120.4
C3-N2-P4	116.2
N2-P4-C5	106.4
P4-C5-C6	110.1
C5-C6-C7	119.0
C5-C6-C9	119.1
C7-C6-C9	87.9
C6-C7-C8	88.3
C7-C8-C9	88.2
C8-C9-C6	88.3

NC[C@@H]1[C@@H](/C=N/O)CC[C@H](C(N)=O)[C@@]1(B(O)O)S(N)(=O)=O:

bond	length (Å)
N1-C2	1.457
C2-C3	1.539
C3-C4	1.547
C4-C5	1.501
C5=N6	1.273
N6-O7	1.385
C4-C8	1.522
C8-C9	1.516
C9-C10	1.539
C10-C11	1.517
C11-N12	1.357
C11=O13	1.221
C10-C14	1.548
C14-B15	1.623
B15-O16	1.357
B15-O17	1.368
C14-S18	1.828
S18-N19	1.629
S18=O20	1.438
S18=O21	1.428
C14-C3	1.568
N1-H22	1.011
N1-H23	1.010
C2-H24	1.091
C2-H25	1.086
C3-H26	1.095
C4-H27	1.094
C5-H28	1.094
O7-H29	0.969
C8-H30	1.090
C8-H31	1.092
C9-H32	1.092
C9-H33	1.089
C10-H34	1.096
N12-H35	1.005
N12-H36	1.003
O16-H37	0.967
O17-H38	0.961
N19-H39	1.012
N19-H40	1.010

angle	value (degrees)
N1-C2-C3	117.3
C2-C3-C4	111.6
C2-C3-C14	115.0
C4-C3-C14	111.0
C3-C4-C5	110.8
C3-C4-C8	110.2
C5-C4-C8	111.7
C4-C5-N6	120.5
C5-N6-O7	115.8
C4-C8-C9	110.0
C8-C9-C10	111.6
C9-C10-C11	107.0
C9-C10-C14	113.3
C11-C10-C14	111.0

NC[C@@H]1[C@@H](/C=N\O)CC[C@@H](C(N)=O)[C@@]1(B(O)O)S(N)(=O)=O:

bond	length (Å)
N1-C2	1.474
C2-C3	1.539
C3-C4	1.544
C4-C5	1.508
C5=N6	1.276
N6-O7	1.408
C4-C8	1.533
C8-C9	1.524
C9-C10	1.535
C10-C11	1.533
C11-N12	1.364
C11=O13	1.217
C10-C14	1.557
C14-B15	1.620
B15-O16	1.358
B15-O17	1.358
C14-S18	1.798
S18-N19	1.622
S18=O20	1.433
S18=O21	1.446
C14-C3	1.554
N1-H22	1.012
N1-H23	1.014
C2-H24	1.092
C2-H25	1.086
C3-H26	1.089
C4-H27	1.090
C5-H28	1.084
O7-H29	0.960
C8-H30	1.087
C8-H31	1.092
C9-H32	1.091
C9-H33	1.095
C10-H34	1.090
N12-H35	1.006
N12-H36	1.007
O16-H37	0.963
O17-H38	0.961
N19-H39	1.030
N19-H40	1.011

angle	value (degrees)
N1-C2-C3	109.5
C2-C3-C4	111.8
C2-C3-C14	115.2
C4-C3-C14	109.1
C3-C4-C5	114.9
C3-C4-C8	111.2
C5-C4-C8	109.1
C4-C5-N6	131.1
C5-N6-O7	112.3
C4-C8-C9	111.0
C8-C9-C10	113.7
C9-C10-C11	110.1
C9-C10-C14	109.0
C11-C10-C14	115.1